Vibrations of C[P@](CS(N)(=O)=O)[C@]1(C(C)(C)C)C[C@H]2S[C@@H](F)N[C@@H](Cl)[C@@]2(CN)C1, C14H28ClFN3O2PS2, calculated (gas phase, harmonic):

Vibrational wavenumbers, cm⁻¹: 32, 42, 57, 64, 70, 84, 103, 118, 140, 146, 159, 175, 193, 205, 210, 216, 230, 244, 248, 271, 278, 284, 291, 293, 305, 312, 323, 328, 346, 366, 368, 376, 379, 394, 403, 420, 429, 448, 459, 470, 494, 498, 521, 553, 566, 588, 624, 650, 694, 696, 710, 738, 760, 779, 785, 796, 810, 846, 866, 879, 893, 898, 904, 911, 928, 944, 952, 963, 978, 990, 1013, 1016, 1027, 1036, 1058, 1067, 1090, 1106, 1118, 1124, 1133, 1139, 1167, 1183, 1189, 1217, 1228, 1231, 1241, 1252, 1263, 1268, 1273, 1285, 1312, 1323, 1338, 1342, 1355, 1360, 1376, 1396, 1399, 1402, 1408, 1420, 1435, 1444, 1475, 1479, 1482, 1487, 1488, 1499, 1503, 1504, 1517, 1522, 1525, 1532, 1610, 1652, 2976, 3025, 3034, 3034, 3040, 3046, 3047, 3056, 3070, 3072, 3090, 3092, 3093, 3103, 3109, 3116, 3119, 3120, 3132, 3134, 3147, 3161, 3166, 3234, 3494, 3551, 3582, 3648
Zero-point energy: 1138 kJ/mol
Entropy at 298.15 K (vibrations below 60 cm^-1 counted as 60): 711.8 J/(mol K)
Rotational constants (GHz): 0.258, 0.149, 0.123